**Computed acidities (isolated molecules, 298.15 K, ±0.018 eV)**

CC(=S)CCO:

ion formed: atom, deprotonation enthalpy (eV)
CC(=S)CC[O-]: O, 15.625

CC(=S)CO:

CC(=S)C[O-]: O, 15.678